**Computed tautomers (gas phase, 298.15 K, from a machine-learned potential, ±0.7 kcal/mol)**

tautomer A: tautomer B, ΔH (A to B) (kcal/mol), ΔG (A to B) (kcal/mol)
CC(O)=Nc1cccc(OC=[N+]([O-])O)c1: CC(=O)Nc1cccc(OC[N+](=O)[O-])c1, -23.3, -24.0
CC(=O)Nc1cccc(OC=[N+]([O-])O)c1: CC(=O)Nc1cccc(OC[N+](=O)[O-])c1, -15.5, -14.9
C=C(O)Nc1cccc(OC[N+](=O)[O-])c1: CC(=O)Nc1cccc(OC[N+](=O)[O-])c1, -25.0, -25.7
CC(O)=Nc1cccc(OC[N+](=O)[O-])c1: CC(=O)Nc1cccc(OC[N+](=O)[O-])c1, -10.8, -11.3
CC(O)=Nc1cccc(OCc2ccccc2)c1: CC(=O)Nc1cccc(OCc2ccccc2)c1, -9.4, -10.0
C=C(O)Nc1cccc(OCc2ccccc2)c1: CC(=O)Nc1cccc(OCc2ccccc2)c1, -24.8, -25.2